**Calculated geometry and vibrations (gas phase, Å, at the energy minimum)**

**CC(=O)OCC(=S)c1ccco1, C8H8O3S**

20
CC(=O)OCC(=S)c1ccco1
H -0.22 -0.23 1.45
H 1.19 3.95 0.81
S 0.17 1.30 -1.62
H 1.66 3.47 2.43
H 1.42 -0.65 0.96
H -0.93 -1.17 -3.14
C 0.82 3.57 1.76
C 0.16 0.00 -0.63
O -0.25 -2.31 -0.16
H -0.74 -4.32 -0.19
C -0.78 -1.76 -2.26
C 0.61 0.05 0.81
H -1.45 -3.84 -2.78
C -1.05 -3.14 -2.07
H 0.08 4.26 2.17
C 0.18 2.24 1.52
C -0.71 -3.42 -0.78
O -0.99 1.98 1.61
C -0.29 -1.29 -1.07
O 1.12 1.32 1.18

Vibrational wavenumbers, cm⁻¹: 36, 59, 66, 82, 97, 154, 169, 248, 311, 328, 405, 461, 475, 588, 601, 640, 667, 701, 767, 843, 852, 881, 898, 906, 984, 1001, 1029, 1037, 1070, 1109, 1126, 1179, 1216, 1261, 1273, 1312, 1320, 1401, 1415, 1428, 1458, 1481, 1487, 1500, 1603, 1812, 3066, 3070, 3126, 3143, 3183, 3264, 3276, 3290
Zero-point energy: 390 kJ/mol
Entropy at 298.15 K (vibrations below 60 cm^-1 counted as 60): 455.8 J/(mol K)
Rotational constants (GHz): 1.997, 0.454, 0.402

**CC(=S)C(=O)O, C3H4O2S**

10
CC(=S)C(=O)O
H -1.26 -0.73 -1.27
H -0.30 0.63 -1.80
O 1.34 -1.22 -0.68
H -1.84 0.93 -0.95
C -0.97 0.29 -1.01
S -0.67 1.11 1.61
H 1.23 -0.06 2.07
C -0.23 0.28 0.29
O 1.69 -0.64 1.44
C 1.01 -0.60 0.30

Vibrational wavenumbers, cm⁻¹: 74, 147, 270, 341, 359, 478, 548, 681, 743, 743, 928, 1017, 1156, 1241, 1284, 1399, 1408, 1471, 1479, 1814, 3049, 3114, 3171, 3597
Zero-point energy: 183 kJ/mol
Entropy at 298.15 K (vibrations below 60 cm^-1 counted as 60): 335.9 J/(mol K)
Rotational constants (GHz): 4.325, 2.610, 1.644

**CC(=S)C(C)(C)C, C6H12S**

19
CC(=S)C(C)(C)C
H 0.42 1.30 -1.45
H -3.04 0.37 -0.52
H 0.81 -1.82 1.51
C 1.14 -1.42 0.55
C 0.33 -0.19 0.15
C 0.88 0.36 -1.17
S -1.86 -1.82 0.63
H 1.95 0.53 -1.07
C 0.48 0.88 1.24
H -0.06 1.79 1.01
C -1.99 0.54 -0.71
H 1.54 1.14 1.35
H 0.72 -0.35 -1.98
H 2.19 -1.14 0.63
H -1.80 0.46 -1.78
H 1.04 -2.21 -0.19
C -1.16 -0.49 0.02
H 0.13 0.50 2.20
H -1.72 1.55 -0.41

Vibrational wavenumbers, cm⁻¹: 49, 180, 207, 246, 273, 278, 292, 322, 360, 379, 430, 471, 568, 636, 829, 941, 949, 960, 966, 1002, 1047, 1052, 1146, 1214, 1231, 1292, 1306, 1394, 1399, 1404, 1430, 1477, 1486, 1487, 1490, 1495, 1508, 1514, 1526, 3034, 3035, 3038, 3041, 3102, 3110, 3112, 3116, 3121, 3123, 3136, 3159
Zero-point energy: 439 kJ/mol
Entropy at 298.15 K (vibrations below 60 cm^-1 counted as 60): 379.9 J/(mol K)
Rotational constants (GHz): 2.798, 1.758, 1.422

**CC(=S)C(F)(F)F, C3H3F3S**

10
CC(=S)C(F)(F)F
C 0.00 -0.21 -0.62
H 0.88 -2.03 0.04
F -1.49 0.92 0.79
C -0.51 1.13 -0.11
H 1.38 -0.59 0.95
F -0.99 1.92 -1.05
F 0.47 1.78 0.52
H -0.22 -1.27 1.21
S -0.07 -0.58 -2.19
C 0.55 -1.09 0.46

Vibrational wavenumbers, cm⁻¹: 30, 134, 231, 237, 309, 387, 487, 529, 587, 614, 757, 922, 1027, 1121, 1173, 1224, 1308, 1346, 1405, 1483, 1492, 3046, 3113, 3172
Zero-point energy: 156 kJ/mol
Entropy at 298.15 K (vibrations below 60 cm^-1 counted as 60): 354.9 J/(mol K)
Rotational constants (GHz): 3.125, 1.828, 1.459

**CC(=S)C=O, C3H4OS**

9
CC(=S)C=O
H -2.14 -0.16 -0.96
O -1.22 1.55 -0.35
C 1.05 0.10 0.48
C -1.27 0.35 -0.52
C -0.14 -0.56 -0.13
H 1.46 0.83 -0.22
S -0.31 -2.14 -0.40
H 0.75 0.66 1.36
H 1.81 -0.63 0.74

Vibrational wavenumbers, cm⁻¹: 100, 127, 260, 351, 422, 525, 775, 948, 986, 1047, 1222, 1278, 1387, 1406, 1474, 1480, 1741, 2991, 3045, 3109, 3169
Zero-point energy: 167 kJ/mol
Entropy at 298.15 K (vibrations below 60 cm^-1 counted as 60): 322.7 J/(mol K)
Rotational constants (GHz): 7.778, 2.844, 2.109